Effects of one substituent, computed (gas phase, 298.15 K, from a machine-learned potential, ±0.5 kcal/mol):

Bond dissociation enthalpy:

substituent: molecule | product | bond dissociation enthalpy (kcal/mol)
dimethylphosphoryl: CP(C)(=O)c1cccc(CC(=O)O)c1 | CP(C)(=O)c1cccc([CH]C(=O)O)c1 + [H] | 83.7
hydroperoxy: O=C(O)Cc1cccc(OO)c1 | O=C(O)[CH]c1cccc(OO)c1 + [H] | 84.0
chloromethyl: O=C(O)Cc1cccc(CCl)c1 | O=C(O)[CH]c1cccc(CCl)c1 + [H] | 84.2
ethynyl: C#Cc1cccc(CC(=O)O)c1 | C#Cc1cccc([CH]C(=O)O)c1 + [H] | 84.2
trifluoromethyl: O=C(O)Cc1cccc(C(F)(F)F)c1 | O=C(O)[CH]c1cccc(C(F)(F)F)c1 + [H] | 84.4
azido: [N-]=[N+]=Nc1cccc(CC(=O)O)c1 | [N-]=[N+]=Nc1cccc([CH]C(=O)O)c1 + [H] | 84.4
dimethoxyphosphoryl: COP(=O)(OC)c1cccc(CC(=O)O)c1 | COP(=O)(OC)c1cccc([CH]C(=O)O)c1 + [H] | 84.9
phosphono: O=C(O)Cc1cccc(P(=O)(O)O)c1 | O=C(O)[CH]c1cccc(P(=O)(O)O)c1 + [H] | 86.3

Deprotonation enthalpy:

substituent: molecule | product | deprotonation enthalpy (kcal/mol)
chloromethyl: CC(C)CC(N)CCl | CC(C)CC([NH-])CCl | 381.4
aminomethyl: CC(C)CC(N)CN | CC(C)CC([NH-])CN | 386.7
propargyl: C#CCC(N)CC(C)C | C#CCC([NH-])CC(C)C | 386.7
benzyl: CC(C)CC(N)Cc1ccccc1 | CC(C)CC([NH-])Cc1ccccc1 | 387.0
tert-butyl: CC(C)CC(N)C(C)(C)C | CC(C)CC([NH-])C(C)(C)C | 389.1
methyl: CC(C)CC(C)N | CC(C)CC(C)[NH-] | 392.0
H: CC(C)CCN | CC(C)CC[NH-] | 395.7

Proton affinity:

substituent: molecule | product | proton affinity (kcal/mol)
formyl: O=Cc1ncccc1O | O=Cc1[nH+]cccc1O | 212.2
chloro: Oc1cccnc1Cl | Oc1ccc[nH+]c1Cl | 213.9
carboxy: O=C(O)c1ncccc1O | O=C(O)c1[nH+]cccc1O | 214.5
methylsulfonyloxy: CS(=O)(=O)Oc1ncccc1O | CS(=O)(=O)Oc1[nH+]cccc1O | 216.0
ethynyl: C#Cc1ncccc1O | C#Cc1[nH+]cccc1O | 221.4
H: Oc1cccnc1 | Oc1ccc[nH+]c1 | 222.4
methylthio: CSc1ncccc1O | CSc1[nH+]cccc1O | 223.3
vinyl: C=Cc1ncccc1O | C=Cc1[nH+]cccc1O | 226.0
amino: Nc1ncccc1O | Nc1[nH+]cccc1O | 228.0
hydroxymethyl: OCc1ncccc1O | OCc1[nH+]cccc1O | 228.1
phenyl: Oc1cccnc1-c1ccccc1 | Oc1ccc[nH+]c1-c1ccccc1 | 228.5
2-oxopropyl: CC(=O)Cc1ncccc1O | CC(=O)Cc1[nH+]cccc1O | 228.8